Calculated conformers (gas phase, atoms numbered as in the SMILES, hydrogens last, ±0.1 kcal/mol)

C#CC[C@@H]1CC[C@@H]1SC

conformer,shape,energy above the lowest (kcal/mol)
1,C2-C3-C4-C5 -72°; C6-C7-S8-C9 177°,0.00
2,C2-C3-C4-C5 -178°; C6-C7-S8-C9 172°,0.38
3,C2-C3-C4-C5 -72°; C6-C7-S8-C9 72°,0.67
4,C2-C3-C4-C5 -61°; C6-C7-S8-C9 178°,0.70
5,C2-C3-C4-C5 178°; C6-C7-S8-C9 75°,0.97

C#CC[C@@H]1CC[C@H]1SC

conformer,shape,energy above the lowest (kcal/mol)
1,C2-C3-C4-C5 51°; C6-C7-S8-C9 -77°,0.00
2,C2-C3-C4-C5 51°; C6-C7-S8-C9 53°,0.00
3,C2-C3-C4-C5 56°; C6-C7-S8-C9 -170°,0.18
4,C2-C3-C4-C5 -70°; C6-C7-S8-C9 53°,0.40

C#CC[C@@H]1CC[C@@H]1[SiH3]

conformer,shape,energy above the lowest (kcal/mol)
1,C2-C3-C4-C5 175°,0.00
2,C2-C3-C4-C5 -68°,0.09
3,C2-C3-C4-C5 44°,0.85
4,C2-C3-C4-C5 41°,1.92